## Conformers (computed, gas phase, atoms numbered as in the SMILES, hydrogens last, ±0.1 kcal/mol)

### OB(O)COC(=S)Cc1cccs1

| conformer | shape | ΔE (kcal/mol) |
| --- | --- | --- |
| 1 | H14-O1-B2-O3 179°; O1-B2-O3-H15 1°; O1-B2-C4-O5 -20°; B2-C4-O5-C6 -71°; C4-O5-C6-S7 -3° | 0.00 |
| 2 | H14-O1-B2-O3 -179°; O1-B2-O3-H15 2°; O1-B2-C4-O5 -20°; B2-C4-O5-C6 -72°; C4-O5-C6-S7 6° | 2.31 |
| 3 | H14-O1-B2-O3 180°; O1-B2-O3-H15 176°; O1-B2-C4-O5 -20°; B2-C4-O5-C6 -72°; C4-O5-C6-S7 -7° | 2.88 |
| 4 | H14-O1-B2-O3 -3°; O1-B2-O3-H15 8°; O1-B2-C4-O5 -156°; B2-C4-O5-C6 63°; C4-O5-C6-S7 -2° | 5.11 |
| 5 | H14-O1-B2-O3 3°; O1-B2-O3-H15 -9°; O1-B2-C4-O5 156°; B2-C4-O5-C6 -62°; C4-O5-C6-S7 2° | 5.34 |

### O=C(N/C=C\C(F)(F)c1ccccc1)c1ccsc1C(F)F

| conformer | shape | ΔE (kcal/mol) |
| --- | --- | --- |
| 1 | O1-C2-N3-C4 -1°; C2-N3-C4-C5 -169°; C4-C5-C6-F7 -174°; C5-C6-C9-C10 -160°; O1-C2-C15-C16 -23° | 0.00 |
| 2 | O1-C2-N3-C4 2°; C2-N3-C4-C5 -177°; C4-C5-C6-F7 -129°; C5-C6-C9-C10 131°; O1-C2-C15-C16 -168° | 0.33 |
| 3 | O1-C2-N3-C4 -1°; C2-N3-C4-C5 -178°; C4-C5-C6-F7 -3°; C5-C6-C9-C10 67°; O1-C2-C15-C16 -162° | 0.61 |
| 4 | O1-C2-N3-C4 -3°; C2-N3-C4-C5 179°; C4-C5-C6-F7 -134°; C5-C6-C9-C10 -66°; O1-C2-C15-C16 -30° | 1.80 |
| 5 | O1-C2-N3-C4 0°; C2-N3-C4-C5 -169°; C4-C5-C6-F7 -116°; C5-C6-C9-C10 -97°; O1-C2-C15-C16 45° | 2.21 |

### CC(C)[C@H]1CCC[C@H]1C=O

| conformer | shape | ΔE (kcal/mol) |
| --- | --- | --- |
| 1 | C1-C2-C4-C5 60°; C7-C8-C9-O10 12° | 0.00 |
| 2 | C1-C2-C4-C5 65°; C7-C8-C9-O10 4° | 1.91 |
| 3 | C1-C2-C4-C5 -179°; C7-C8-C9-O10 -126° | 2.55 |
| 4 | C1-C2-C4-C5 40°; C7-C8-C9-O10 -127° | 2.94 |
| 5 | C1-C2-C4-C5 169°; C7-C8-C9-O10 -138° | 4.49 |

### O=S(=O)(CSc1cn(/C=C/n2cccn2)nn1)Nc1nccnn1

| conformer | shape | ΔE (kcal/mol) |
| --- | --- | --- |
| 1 | O1-S2-C4-S5 -54°; S2-C4-S5-C6 -92°; C4-S5-C6-C7 119°; C7-N8-C9-C10 -33°; C9-C10-N11-C12 171° | 0.00 |
| 2 | O1-S2-C4-S5 171°; S2-C4-S5-C6 -91°; C4-S5-C6-C7 -72°; C7-N8-C9-C10 -164°; C9-C10-N11-C12 -176° | 1.27 |
| 3 | O1-S2-C4-S5 53°; S2-C4-S5-C6 -96°; C4-S5-C6-C7 44°; C7-N8-C9-C10 177°; C9-C10-N11-C12 -179° | 3.96 |
| 4 | O1-S2-C4-S5 67°; S2-C4-S5-C6 82°; C4-S5-C6-C7 -104°; C7-N8-C9-C10 179°; C9-C10-N11-C12 178° | 4.13 |
| 5 | O1-S2-C4-S5 69°; S2-C4-S5-C6 82°; C4-S5-C6-C7 -115°; C7-N8-C9-C10 177°; C9-C10-N11-C12 178° | 4.19 |